Geometry (computed, gas phase, Å, at the energy minimum)

O=S(=O)(NC1CCCCCCC1)c1cc(F)cc(B(O)O)c1, C14H21BFNO4S:

Rotational constants (GHz): 0.368, 0.140, 0.125

43
O=S(=O)(NC1CCCCCCC1)c1cc(F)cc(B(O)O)c1
H 2.293 2.183 -3.349
H -0.286 -1.389 -1.747
C -1.704 1.356 -1.551
C 0.794 3.320 -2.335
O -3.020 -2.882 2.842
O -2.305 -3.046 5.061
H -1.625 0.565 -2.303
H 2.021 0.026 -2.437
C 1.985 -1.835 2.213
H 1.313 4.185 -2.750
H 0.351 -2.095 5.160
C 1.779 2.146 -2.385
C -0.521 3.112 -3.102
C -0.618 1.186 -0.478
H -1.036 0.681 0.394
C 0.596 0.363 -0.910
H 0.567 3.589 -1.303
H -1.548 -3.025 5.646
C 0.477 -2.132 4.085
H 2.554 2.294 -1.628
C -0.579 -2.451 3.221
H -2.679 1.216 -1.084
N 0.208 -1.058 -0.930
H -0.377 2.381 -3.902
F 2.716 -1.522 4.419
B -2.012 -2.807 3.750
H -1.860 3.487 -1.476
O 0.746 -3.433 -0.902
C 1.723 -1.832 3.572
S 1.230 -2.195 -0.382
C 0.935 -2.151 1.361
H -3.853 -3.126 3.250
C -0.333 -2.454 1.847
C 1.213 0.736 -2.253
O 2.594 -1.804 -0.568
C -1.725 2.719 -2.244
H -1.130 -2.693 1.157
H 2.967 -1.604 1.828
H -0.782 4.047 -3.601
H 0.469 0.563 -3.036
H 1.363 0.453 -0.136
H -0.284 2.164 -0.134
H -2.617 2.761 -2.874

C=C(B(O)O)[C@@]1(Cl)C[C@@]2(/C(=N/O)N(C)C)SCS[C@H]21, C10H16BClN2O3S2:

Rotational constants (GHz): 0.476, 0.227, 0.202

35
C=C(B(O)O)[C@@]1(Cl)C[C@@]2(/C(=N/O)N(C)C)SCS[C@H]21
H 3.859 1.150 0.245
C -1.141 0.326 -1.210
H -0.727 3.284 1.820
B -2.666 -1.339 2.154
H 2.128 0.561 -4.319
O -1.797 -2.319 2.533
C 3.471 -1.007 -1.415
H 0.673 -0.816 0.907
S 0.285 2.557 -0.217
C 0.213 0.787 -0.608
H -3.774 0.376 -0.738
H 2.248 1.066 0.953
H -1.252 -2.635 1.807
S -0.358 0.943 2.122
O 2.440 0.371 -3.433
H -4.658 -0.099 0.813
C 3.019 0.483 0.462
H -3.593 -1.456 3.841
C -1.350 -0.648 -0.039
C -3.742 -0.092 0.238
H 3.364 -0.294 1.146
H -1.877 2.328 0.855
N 2.519 -0.135 -0.752
O -3.633 -0.949 3.027
C -2.635 -0.656 0.735
H 4.291 -0.463 -1.886
H 3.880 -1.675 -0.655
Cl -0.982 -2.350 -0.567
C 1.436 0.389 -1.414
H 2.968 -1.600 -2.169
C -0.841 2.409 1.182
C -0.085 -0.073 0.670
N 1.261 0.558 -2.680
H -1.870 1.133 -1.212
H -1.076 -0.115 -2.198

CCC[C@@]1(CCO)CC[C@H]1/N=N/[C@H]1CS[C@@H](CO)O1, C13H24N2O3S:

Rotational constants (GHz): 0.526, 0.226, 0.221

43
CCC[C@@]1(CCO)CC[C@H]1/N=N/[C@H]1CS[C@@H](CO)O1
H 2.913 2.032 -3.454
H -1.946 0.905 -3.539
H -1.362 0.722 0.682
H 0.777 1.382 0.607
H 3.028 0.491 -4.316
H 2.604 0.655 -0.381
H -1.669 0.090 3.602
H 2.015 1.720 1.819
C 2.514 1.019 -3.508
H 0.567 0.420 3.116
C 0.067 -1.730 0.355
C 1.044 1.077 -3.879
O 2.759 0.400 -2.270
C -0.671 -2.920 0.996
O 0.516 -0.243 -3.989
C 1.532 0.919 1.251
N 0.256 -1.048 -1.799
H -2.025 2.547 3.753
H -1.759 0.642 -1.783
H -0.196 -3.892 0.895
S 0.036 1.988 -2.657
H -1.053 -1.357 -3.405
C -2.040 0.631 2.728
H 2.183 -0.376 -2.190
H 0.944 1.545 -4.860
N -0.541 -1.254 -0.874
H -3.128 0.554 2.770
C -1.659 2.104 2.828
H 0.268 -2.560 2.951
C -0.263 -0.878 1.631
O 2.491 0.223 0.474
H -2.308 -0.695 1.036
H -2.088 2.664 1.996
C -1.534 -0.044 1.445
H 1.138 -1.877 0.230
H -1.694 -2.982 0.630
H -0.579 2.247 2.794
C -1.240 0.712 -2.735
C -0.581 -2.212 2.364
C 0.901 -0.082 2.206
H 1.696 -0.770 2.504
C -0.441 -0.545 -3.012
H -1.473 -2.225 2.987

N#Cc1ccc([C@@H]2C(=O)NC(=O)[C@@H]2[SiH3])cc1, C11H10N2O2Si:

Rotational constants (GHz): 1.074, 0.272, 0.244

26
N#Cc1ccc([C@@H]2C(=O)NC(=O)[C@@H]2[SiH3])cc1
H -1.562 0.255 2.353
H -1.422 1.971 -0.137
C 2.915 2.338 -2.558
C 0.769 -0.065 0.176
C 0.751 -0.360 -1.187
C -1.490 -0.312 1.424
H -2.366 0.001 -1.172
H 2.803 2.659 0.085
C 2.189 1.520 -1.629
H -1.934 -3.562 1.044
O 0.548 -3.069 0.341
N 3.500 3.001 -3.306
C 1.454 0.427 -2.088
N -1.566 -2.627 1.124
H 0.483 -0.861 2.117
C 2.225 1.817 -0.266
H 0.199 -1.214 -1.552
H 1.548 1.253 1.681
O -3.478 -1.640 1.930
C 1.519 1.023 0.624
C -0.263 -2.308 0.799
C -0.057 -0.840 1.166
H -3.603 1.173 0.542
Si -2.265 0.782 0.075
H 1.441 0.196 -3.143
C -2.336 -1.557 1.558

N#Cc1ccc([C@@H]2C(=O)NC(=O)[C@H]2[SiH3])cc1, C11H10N2O2Si:

Rotational constants (GHz): 0.948, 0.255, 0.231

26
N#Cc1ccc([C@@H]2C(=O)NC(=O)[C@H]2[SiH3])cc1
H 3.907 -0.009 -0.545
C 2.999 -0.627 1.299
Si -1.861 -0.580 -2.661
H -0.510 -0.698 -3.243
O -1.132 2.610 1.151
C 1.816 -0.711 2.037
C -0.689 0.767 -0.400
C 0.631 -0.247 1.488
N -2.781 1.102 0.611
H 1.834 -1.132 3.031
N 5.220 -1.496 2.314
O -3.993 -0.675 -0.196
C 2.988 -0.075 0.018
C 1.794 0.388 -0.519
C 0.608 0.305 0.206
C 4.228 -1.106 1.861
C -1.646 -0.381 -0.798
H -1.301 -1.335 -0.393
H -3.521 1.519 1.153
C -1.507 1.634 0.558
C -2.960 -0.058 -0.125
H 1.786 0.820 -1.510
H -2.503 0.648 -3.170
H -2.666 -1.767 -2.982
H -0.280 -0.307 2.069
H -0.460 1.410 -1.255